Bond lengths and angles, computed (isolated molecules, atoms numbered as in the SMILES, hydrogens last):

CO[C@@]12CC[C@@H](C#C[C@@H]3CCSC3)[C@]1([N+](=O)[O-])Cc1[nH]ccc1C2:

bond	length (Å)
C1-O2	1.419
O2-C3	1.408
C3-C4	1.532
C4-C5	1.539
C5-C6	1.547
C6-C7	1.456
C7#C8	1.207
C8-C9	1.463
C9-C10	1.533
C10-C11	1.523
C11-S12	1.826
S12-C13	1.824
C6-C14	1.541
C14-N15	1.526
N15=O16	1.220
N15-O17	1.221
C14-C18	1.528
C18-C19	1.484
C19:N20	1.370
N20:C21	1.372
C21:C22	1.372
C22:C23	1.426
C23-C24	1.492
C14-C3	1.569
C23:C19	1.369
C24-C3	1.546
C13-C9	1.534
C1-H25	1.086
C1-H26	1.090
C1-H27	1.091
C4-H28	1.089
C4-H29	1.087
C5-H30	1.085
C5-H31	1.089
C6-H32	1.094
C9-H33	1.091
C10-H34	1.089
C10-H35	1.091
C11-H36	1.087
C11-H37	1.089
C13-H38	1.087
C13-H39	1.088
C18-H40	1.095
C18-H41	1.088
N20-H42	1.003
C21-H43	1.075
C22-H44	1.077
C24-H45	1.094
C24-H46	1.092

angle	value (degrees)
C1-O2-C3	117.4
O2-C3-C4	106.9
O2-C3-C14	113.7
O2-C3-C24	113.1
C4-C3-C14	103.1
C4-C3-C24	108.8
C14-C3-C24	110.6
C3-C4-C5	106.2
C4-C5-C6	105.4
C5-C6-C7	117.4
C5-C6-C14	106.7
C7-C6-C14	112.8
C6-C7-C8	173.9
C7-C8-C9	174.9

CO[C@@]12CC[C@@H](C#C[C@H]3CCSC3)[C@@]1([N+](=O)[O-])Cc1[nH]ccc1C2:

bond	length (Å)
C1-O2	1.412
O2-C3	1.430
C3-C4	1.521
C4-C5	1.535
C5-C6	1.561
C6-C7	1.459
C7#C8	1.208
C8-C9	1.460
C9-C10	1.530
C10-C11	1.522
C11-S12	1.828
S12-C13	1.820
C6-C14	1.558
C14-N15	1.531
N15=O16	1.217
N15-O17	1.225
C14-C18	1.521
C18-C19	1.494
C19:N20	1.367
N20:C21	1.373
C21:C22	1.372
C22:C23	1.424
C23-C24	1.498
C14-C3	1.558
C23:C19	1.373
C24-C3	1.523
C13-C9	1.532
C1-H25	1.092
C1-H26	1.086
C1-H27	1.093
C4-H28	1.089
C4-H29	1.086
C5-H30	1.087
C5-H31	1.087
C6-H32	1.089
C9-H33	1.093
C10-H34	1.089
C10-H35	1.091
C11-H36	1.087
C11-H37	1.088
C13-H38	1.087
C13-H39	1.089
C18-H40	1.089
C18-H41	1.090
N20-H42	1.002
C21-H43	1.075
C22-H44	1.077
C24-H45	1.091
C24-H46	1.094

angle	value (degrees)
C1-O2-C3	115.6
O2-C3-C4	108.0
O2-C3-C14	100.8
O2-C3-C24	112.5
C4-C3-C14	104.6
C4-C3-C24	118.2
C14-C3-C24	111.1
C3-C4-C5	103.6
C4-C5-C6	107.0
C5-C6-C7	112.7
C5-C6-C14	105.7
C7-C6-C14	113.1
C6-C7-C8	178.8
C7-C8-C9	176.9

CC(=O)[C@@H]1CCc2nsc(C(=O)O[C@@H]3CCO[C@@H]3Cl)c21:

bond	length (Å)
C1-C2	1.504
C2=O3	1.210
C2-C4	1.536
C4-C5	1.545
C5-C6	1.545
C6-C7	1.500
C7:N8	1.314
N8:S9	1.648
S9:C10	1.721
C10-C11	1.467
C11=O12	1.207
C11-O13	1.344
O13-C14	1.423
C14-C15	1.523
C15-C16	1.534
C16-O17	1.441
O17-C18	1.372
C18-Cl19	1.816
C10:C20	1.369
C20-C4	1.502
C20:C7	1.416
C18-C14	1.531
C1-H21	1.091
C1-H22	1.088
C1-H23	1.085
C4-H24	1.091
C5-H25	1.086
C5-H26	1.090
C6-H27	1.087
C6-H28	1.091
C14-H29	1.090
C15-H30	1.087
C15-H31	1.086
C16-H32	1.085
C16-H33	1.089
C18-H34	1.081

angle	value (degrees)
C1-C2-O3	122.2
C1-C2-C4	117.2
O3-C2-C4	120.6
C2-C4-C5	111.7
C2-C4-C20	109.9
C5-C4-C20	101.6
C4-C5-C6	106.2
C5-C6-C7	101.6
C6-C7-N8	131.6
C6-C7-C20	111.1
N8-C7-C20	117.4
C7-N8-S9	108.6
N8-S9-C10	95.6
S9-C10-C11	124.1

O=C(NCCc1ncns1)N[C@@H]1OCC[C@@H]2NCNC[C@@H]21:

bond	length (Å)
O1=C2	1.221
C2-N3	1.379
N3-C4	1.449
C4-C5	1.529
C5-C6	1.496
C6:N7	1.316
N7:C8	1.365
C8:N9	1.311
N9:S10	1.648
C2-N11	1.370
N11-C12	1.445
C12-O13	1.410
O13-C14	1.422
C14-C15	1.517
C15-C16	1.525
C16-N17	1.464
N17-C18	1.460
C18-N19	1.453
N19-C20	1.461
C20-C21	1.530
S10:C6	1.712
C21-C12	1.529
C21-C16	1.539
N3-H22	1.008
C4-H23	1.089
C4-H24	1.086
C5-H25	1.091
C5-H26	1.092
C8-H27	1.080
N11-H28	1.007
C12-H29	1.100
C14-H30	1.097
C14-H31	1.087
C15-H32	1.090
C15-H33	1.090
C16-H34	1.095
N17-H35	1.013
C18-H36	1.090
C18-H37	1.088
N19-H38	1.014
C20-H39	1.088
C20-H40	1.092
C21-H41	1.098

angle	value (degrees)
O1-C2-N3	122.7
O1-C2-N11	122.2
N3-C2-N11	115.1
C2-N3-C4	116.9
N3-C4-C5	112.9
C4-C5-C6	112.7
C5-C6-N7	125.2
C5-C6-S10	123.9
N7-C6-S10	110.9
C6-N7-C8	108.7
N7-C8-N9	120.1
C8-N9-S10	106.8
N9-S10-C6	93.5
C2-N11-C12	125.2

O=C(NCCc1ncns1)N[C@@H]1OCC[C@H]2NCNC[C@@H]12:

bond	length (Å)
O1=C2	1.221
C2-N3	1.358
N3-C4	1.444
C4-C5	1.532
C5-C6	1.492
C6:N7	1.312
N7:C8	1.363
C8:N9	1.314
N9:S10	1.648
C2-N11	1.388
N11-C12	1.447
C12-O13	1.424
O13-C14	1.424
C14-C15	1.525
C15-C16	1.532
C16-N17	1.464
N17-C18	1.446
C18-N19	1.461
N19-C20	1.455
C20-C21	1.529
S10:C6	1.710
C21-C12	1.532
C21-C16	1.536
N3-H22	1.006
C4-H23	1.087
C4-H24	1.089
C5-H25	1.089
C5-H26	1.090
C8-H27	1.079
N11-H28	1.007
C12-H29	1.090
C14-H30	1.087
C14-H31	1.093
C15-H32	1.089
C15-H33	1.091
C16-H34	1.094
N17-H35	1.014
C18-H36	1.088
C18-H37	1.100
N19-H38	1.011
C20-H39	1.092
C20-H40	1.101
C21-H41	1.095

angle	value (degrees)
O1-C2-N3	123.4
O1-C2-N11	122.3
N3-C2-N11	114.3
C2-N3-C4	120.4
N3-C4-C5	111.9
C4-C5-C6	110.6
C5-C6-N7	124.2
C5-C6-S10	124.4
N7-C6-S10	111.3
C6-N7-C8	108.5
N7-C8-N9	120.2
C8-N9-S10	106.7
N9-S10-C6	93.3
C2-N11-C12	121.0